Conformers of C=C[C@H](CCc1ncn(C=O)n1)[C@@]1(NC)CCC[C@H]1N(O)CO (calculated, gas phase, atoms numbered as in the SMILES, hydrogens last, machine-learned potential, ±0.1 kcal/mol):

conformer: shape, energy above the lowest (kcal/mol)
1: C1-C2-C3-C4 -137°; C2-C3-C4-C5 124°; C3-C4-C5-C6 -62°; C4-C5-C6-N7 -69°; C8-N9-C10-O11 1°, 0.00
2: C1-C2-C3-C4 20°; C2-C3-C4-C5 68°; C3-C4-C5-C6 178°; C4-C5-C6-N7 179°; C8-N9-C10-O11 0°, 0.78
3: C1-C2-C3-C4 13°; C2-C3-C4-C5 73°; C3-C4-C5-C6 -176°; C4-C5-C6-N7 -178°; C8-N9-C10-O11 0°, 1.08
4: C1-C2-C3-C4 24°; C2-C3-C4-C5 107°; C3-C4-C5-C6 164°; C4-C5-C6-N7 74°; C8-N9-C10-O11 1°; hydrogen bond O21-H···O23 2.18 Å; hydrogen bond O23-H···N12 2.05 Å, 2.35
5: C1-C2-C3-C4 -103°; C2-C3-C4-C5 -66°; C3-C4-C5-C6 79°; C4-C5-C6-N7 55°; C8-N9-C10-O11 0°, 3.27